Computed bond lengths and angles (gas phase, atoms numbered as in the SMILES, hydrogens last)

**CC(=O)[C@H]1CCC[C@H]([Si](C)(C)C)[C@@H]2Cc3cnccc3[C@H]2C1**

| bond | length (Å) |
| --- | --- |
| C1-C2 | 1.508 |
| C2=O3 | 1.212 |
| C2-C4 | 1.520 |
| C4-C5 | 1.531 |
| C5-C6 | 1.545 |
| C6-C7 | 1.535 |
| C7-C8 | 1.541 |
| C8-Si9 | 1.906 |
| Si9-C10 | 1.873 |
| Si9-C11 | 1.872 |
| Si9-C12 | 1.876 |
| C8-C13 | 1.537 |
| C13-C14 | 1.555 |
| C14-C15 | 1.500 |
| C15:C16 | 1.390 |
| C16:N17 | 1.336 |
| N17:C18 | 1.338 |
| C18:C19 | 1.391 |
| C19:C20 | 1.389 |
| C20-C21 | 1.504 |
| C21-C22 | 1.532 |
| C22-C4 | 1.537 |
| C21-C13 | 1.561 |
| C20:C15 | 1.386 |

| angle | value (degrees) |
| --- | --- |
| C1-C2-O3 | 121.8 |
| C1-C2-C4 | 116.8 |
| O3-C2-C4 | 121.5 |
| C2-C4-C5 | 110.8 |
| C2-C4-C22 | 106.6 |
| C5-C4-C22 | 115.2 |
| C4-C5-C6 | 116.1 |
| C5-C6-C7 | 116.0 |
| C6-C7-C8 | 118.1 |
| C7-C8-Si9 | 113.6 |
| C7-C8-C13 | 111.5 |
| Si9-C8-C13 | 119.0 |
| C8-Si9-C10 | 106.6 |
| C8-Si9-C11 | 110.5 |

**CC(=O)[C@H]1CCC[C@H]([Si](C)(C)C)[C@@H]2Cc3cnccc3[C@@H]2C1**

| bond | length (Å) |
| --- | --- |
| C1-C2 | 1.511 |
| C2=O3 | 1.213 |
| C2-C4 | 1.525 |
| C4-C5 | 1.532 |
| C5-C6 | 1.525 |
| C6-C7 | 1.533 |
| C7-C8 | 1.542 |
| C8-Si9 | 1.893 |
| Si9-C10 | 1.870 |
| Si9-C11 | 1.872 |
| Si9-C12 | 1.873 |
| C8-C13 | 1.536 |
| C13-C14 | 1.544 |
| C14-C15 | 1.504 |
| C15:C16 | 1.386 |
| C16:N17 | 1.338 |
| N17:C18 | 1.337 |
| C18:C19 | 1.393 |
| C19:C20 | 1.385 |
| C20-C21 | 1.508 |
| C21-C22 | 1.544 |
| C22-C4 | 1.527 |
| C21-C13 | 1.563 |
| C20:C15 | 1.391 |

| angle | value (degrees) |
| --- | --- |
| C1-C2-O3 | 120.5 |
| C1-C2-C4 | 117.4 |
| O3-C2-C4 | 122.0 |
| C2-C4-C5 | 109.3 |
| C2-C4-C22 | 110.2 |
| C5-C4-C22 | 115.7 |
| C4-C5-C6 | 115.5 |
| C5-C6-C7 | 117.1 |
| C6-C7-C8 | 114.0 |
| C7-C8-Si9 | 110.3 |
| C7-C8-C13 | 116.1 |
| Si9-C8-C13 | 113.2 |
| C8-Si9-C10 | 110.3 |
| C8-Si9-C11 | 106.6 |

**NC(=O)[C@@H]1CC[C@@H](C=O)CC1**

| bond | length (Å) |
| --- | --- |
| N1-C2 | 1.360 |
| C2=O3 | 1.217 |
| C2-C4 | 1.516 |
| C4-C5 | 1.528 |
| C5-C6 | 1.524 |
| C6-C7 | 1.532 |
| C7-C8 | 1.504 |
| C8=O9 | 1.207 |
| C7-C10 | 1.520 |
| C10-C11 | 1.524 |
| C11-C4 | 1.532 |

| angle | value (degrees) |
| --- | --- |
| N1-C2-O3 | 122.1 |
| N1-C2-C4 | 115.8 |
| O3-C2-C4 | 122.1 |
| C2-C4-C5 | 109.9 |
| C2-C4-C11 | 109.1 |
| C5-C4-C11 | 110.6 |
| C4-C5-C6 | 111.3 |
| C5-C6-C7 | 110.9 |
| C6-C7-C8 | 109.5 |
| C6-C7-C10 | 111.1 |
| C8-C7-C10 | 112.9 |
| C7-C8-O9 | 124.9 |
| C7-C10-C11 | 110.7 |
| C10-C11-C4 | 111.4 |

**CC(=O)Cc1ccnc(C=O)n1**

| bond | length (Å) |
| --- | --- |
| C1-C2 | 1.501 |
| C2=O3 | 1.209 |
| C2-C4 | 1.529 |
| C4-C5 | 1.501 |
| C5:C6 | 1.395 |
| C6:C7 | 1.384 |
| C7:N8 | 1.336 |
| N8:C9 | 1.331 |
| C9-C10 | 1.502 |
| C10=O11 | 1.203 |
| C9:N12 | 1.333 |
| N12:C5 | 1.334 |

| angle | value (degrees) |
| --- | --- |
| C1-C2-O3 | 123.5 |
| C1-C2-C4 | 116.3 |
| O3-C2-C4 | 120.2 |
| C2-C4-C5 | 108.6 |
| C4-C5-C6 | 121.6 |
| C4-C5-N12 | 117.1 |
| C6-C5-N12 | 121.2 |
| C5-C6-C7 | 117.3 |
| C6-C7-N8 | 122.1 |
| C7-N8-C9 | 115.6 |
| N8-C9-C10 | 114.6 |
| N8-C9-N12 | 127.4 |
| C10-C9-N12 | 118.0 |
| C9-C10-O11 | 123.9 |

**NC(=O)CO[SiH2]Cc1ccccc1**

| bond | length (Å) |
| --- | --- |
| N1-C2 | 1.347 |
| C2=O3 | 1.217 |
| C2-C4 | 1.521 |
| C4-O5 | 1.414 |
| O5-Si6 | 1.641 |
| Si6-C7 | 1.866 |
| C7-C8 | 1.503 |
| C8:C9 | 1.397 |
| C9:C10 | 1.391 |
| C10:C11 | 1.391 |
| C11:C12 | 1.391 |
| C12:C13 | 1.390 |
| C13:C8 | 1.397 |

| angle | value (degrees) |
| --- | --- |
| N1-C2-O3 | 124.6 |
| N1-C2-C4 | 115.7 |
| O3-C2-C4 | 119.6 |
| C2-C4-O5 | 113.1 |
| C4-O5-Si6 | 123.7 |
| O5-Si6-C7 | 105.8 |
| Si6-C7-C8 | 110.4 |
| C7-C8-C9 | 120.6 |
| C7-C8-C13 | 120.9 |
| C9-C8-C13 | 118.4 |
| C8-C9-C10 | 120.9 |
| C9-C10-C11 | 120.2 |
| C10-C11-C12 | 119.4 |
| C11-C12-C13 | 120.2 |

**CCOC(=O)Cc1ccc([N+](=O)[O-])cc1**

| bond | length (Å) |
| --- | --- |
| C1-C2 | 1.510 |
| C2-O3 | 1.443 |
| O3-C4 | 1.340 |
| C4=O5 | 1.204 |
| C4-C6 | 1.512 |
| C6-C7 | 1.508 |
| C7:C8 | 1.395 |
| C8:C9 | 1.387 |
| C9:C10 | 1.386 |
| C10-N11 | 1.468 |
| N11=O12 | 1.222 |
| N11-O13 | 1.222 |
| C10:C14 | 1.386 |
| C14:C15 | 1.388 |
| C15:C7 | 1.394 |

| angle | value (degrees) |
| --- | --- |
| C1-C2-O3 | 110.7 |
| C2-O3-C4 | 115.6 |
| O3-C4-O5 | 124.6 |
| O3-C4-C6 | 110.9 |
| O5-C4-C6 | 124.5 |
| C4-C6-C7 | 109.0 |
| C6-C7-C8 | 120.0 |
| C6-C7-C15 | 120.6 |
| C8-C7-C15 | 119.4 |
| C7-C8-C9 | 120.7 |
| C8-C9-C10 | 118.4 |
| C9-C10-N11 | 118.9 |
| C9-C10-C14 | 122.3 |
| N11-C10-C14 | 118.8 |